Bonds broken and formed, calculated (isolated molecules, 298.15 K, bond dissociation enthalpies in kcal/mol, from a machine-learned potential, ±0.6 kcal/mol)

Cc1ccc2ccc(Br)nc2c1 + ClCl -> CCl + Clc1ccc2ccc(Br)nc2c1: ΔH -18.3 kcal/mol
  broken: C-C in Cc1ccc2ccc(Br)nc2c1 104.1, Cl-Cl in ClCl 57.8
  formed: C-Cl in CCl 83.6, C-Cl in Clc1ccc2ccc(Br)nc2c1 96.6